## Computed deprotonation enthalpies (isolated molecules, 298.15 K, from a machine-learned potential, ±2 kJ/mol)

### C=CCOCC=CC(=O)O

ion formed: atom, deprotonation enthalpy (kJ/mol)
C=CCOCC=CC(=O)[O-]: O, 1431

### NC(=O)c1ccc(F)cc1

[NH-]C(=O)c1ccc(F)cc1: N, 1468

### NC(=O)C1CC(F)C(=O)O1

[NH-]C(=O)C1CC(F)C(=O)O1: N, 1452
NC(=O)C1C[C-](F)C(=O)O1: C, 1497
NC(=O)[C-]1CC(F)C(=O)O1: C, 1507

### NC(=O)c1cccc(CCC2CC2)c1

[NH-]C(=O)c1cccc(CCC2CC2)c1: N, 1481

### CCC(C#N)CCC(C)=O

CCC(C#N)C[CH-]C(C)=O: C, 1486
[CH2-]C(=O)CCC(C#N)CC: C, 1500
CC[C-](C#N)CCC(C)=O: C, 1556